Geometry and vibrations (calculated, gas phase, Å, at the energy minimum)

**O=C(O)CN[C@@H](C(=O)O)c1ccc(Cl)cc1, C10H10ClNO4**

26
C10H10ClNO4
N -0.642 -1.292 1.050
C 0.100 -1.036 -0.168
O 1.830 -2.099 2.193
H 0.044 -2.608 -2.945
H -0.008 0.439 2.020
H 1.860 0.770 -1.201
H -0.727 -2.290 1.189
C 0.586 2.418 -1.700
O 0.309 -1.880 -2.369
H 1.186 -1.140 -0.040
C -1.760 2.115 -1.199
O 1.753 -0.407 3.665
C -1.486 0.848 -0.701
O -0.977 -3.051 -0.956
H -0.777 -0.740 3.052
C 0.846 1.146 -1.199
C -0.718 2.889 -1.695
H -2.768 2.504 -1.203
C -0.276 -2.102 -1.181
Cl -1.054 4.473 -2.307
C -0.183 0.354 -0.700
H -2.281 0.237 -0.297
C 1.258 -1.147 2.655
H 1.383 3.038 -2.083
C -0.096 -0.633 2.207
H 2.597 -0.805 3.912

Vibrational wavenumbers, cm⁻¹: 22, 33, 44, 50, 62, 77, 145, 159, 170, 270, 298, 314, 347, 362, 416, 446, 478, 502, 505, 546, 559, 627, 643, 646, 660, 678, 723, 750, 775, 838, 847, 866, 889, 935, 967, 989, 1013, 1035, 1110, 1118, 1124, 1159, 1182, 1192, 1205, 1229, 1257, 1308, 1319, 1324, 1326, 1361, 1402, 1418, 1439, 1464, 1512, 1530, 1625, 1646, 1818, 1819, 2983, 3058, 3103, 3181, 3196, 3212, 3214, 3549, 3770, 3773
Zero-point energy: 512.1 kJ/mol
Entropy at 298.15 K (vibrations below 60 cm^-1 counted as 60): 525.5 J/(mol K)
Rotational constants (GHz): 0.685, 0.258, 0.212

**CO[C@@H]1C[N@]1C1CCC1, C7H13NO**

22
C7H13NO
H 1.633 2.271 0.134
H -1.475 0.356 -1.643
H 1.702 -0.046 -1.653
O 2.229 0.293 0.330
H 0.290 2.132 2.350
C 1.328 1.317 0.552
C 0.551 1.243 1.795
H 0.181 -1.028 0.512
C -0.559 -0.277 0.213
C -2.211 -1.402 -0.562
H 3.303 -0.613 -1.124
N -0.113 1.074 0.489
C -1.085 -0.563 -1.207
H -2.010 -1.187 1.695
C 2.575 0.188 -1.042
H -2.564 0.260 0.817
H -3.204 -1.335 -0.999
C -1.953 -0.640 0.757
H -0.420 -1.053 -1.915
H 0.711 0.344 2.379
H -1.929 -2.450 -0.479
H 3.020 1.120 -1.400

Vibrational wavenumbers, cm⁻¹: 60, 110, 123, 161, 166, 226, 311, 383, 408, 503, 578, 644, 741, 789, 808, 878, 915, 934, 941, 959, 1004, 1049, 1084, 1090, 1105, 1118, 1149, 1167, 1188, 1201, 1212, 1248, 1254, 1264, 1266, 1277, 1306, 1327, 1388, 1407, 1479, 1482, 1490, 1502, 1510, 1515, 1518, 3016, 3018, 3063, 3067, 3073, 3083, 3113, 3119, 3120, 3125, 3139, 3149, 3214
Zero-point energy: 511.6 kJ/mol
Entropy at 298.15 K (vibrations below 60 cm^-1 counted as 60): 394.7 J/(mol K)
Rotational constants (GHz): 2.859, 1.154, 0.911

**C/N=C(/Cc1ccc(F)cc1)[S@@](C)=O, C10H12FNOS**

26
C10H12FNOS
H 1.392 0.299 2.328
H -0.696 2.474 0.353
H -4.128 0.552 -1.612
C 0.854 0.981 0.372
H 0.137 -1.653 0.165
C 2.486 0.571 -1.372
H 0.586 1.512 -1.688
F 4.506 -0.485 -0.810
C -3.284 -0.040 -1.268
C 3.311 -0.005 -0.422
C -0.509 1.490 0.781
H -2.883 -0.569 -2.133
C -1.591 0.581 0.264
C 1.711 0.392 1.299
H -1.347 -2.077 -0.750
H 3.626 -0.564 1.614
S -1.849 -0.930 1.290
H -0.569 1.547 1.866
C 1.252 1.063 -0.963
N -2.264 0.866 -0.767
H -0.902 -3.004 0.709
O -1.080 -0.730 2.542
C -0.881 -2.027 0.232
H -3.636 -0.771 -0.537
H 2.811 0.630 -2.400
C 2.950 -0.105 0.908

Vibrational wavenumbers, cm⁻¹: 34, 51, 55, 99, 142, 148, 185, 200, 213, 237, 261, 318, 335, 361, 406, 422, 426, 462, 468, 521, 566, 644, 670, 683, 734, 779, 834, 851, 864, 894, 952, 962, 975, 982, 1031, 1037, 1080, 1110, 1115, 1120, 1178, 1182, 1221, 1234, 1264, 1316, 1323, 1329, 1349, 1436, 1450, 1453, 1468, 1472, 1490, 1517, 1550, 1643, 1656, 1706, 3020, 3047, 3073, 3095, 3128, 3134, 3153, 3163, 3180, 3199, 3215, 3216
Zero-point energy: 532.9 kJ/mol
Entropy at 298.15 K (vibrations below 60 cm^-1 counted as 60): 497.0 J/(mol K)
Rotational constants (GHz): 1.106, 0.371, 0.334

**CN(C)CCCO[C@@H]1CCO[C@@H](C#Cc2nnno2)S1, C12H18N4O3S**

38
C12H18N4O3S
H 5.382 0.961 -0.798
S -1.990 1.240 -0.577
H -1.890 -0.517 1.038
H 0.187 2.095 -0.867
C -0.161 2.150 1.269
N -7.126 -0.567 -0.440
O -7.143 -0.765 1.747
H 1.048 -2.260 -0.365
H 0.893 2.264 1.533
C 2.921 -1.232 -0.330
C -0.238 1.461 -0.082
N 3.714 -0.264 -1.074
H 4.869 -1.724 -2.103
C 4.807 0.217 -0.248
O 0.458 0.252 0.010
C 4.244 -0.838 -2.298
H 2.709 -0.799 0.647
H -0.789 1.883 3.314
H 1.288 0.380 -1.869
H -0.189 -0.608 -1.752
H 3.491 -2.161 -0.161
C -6.430 -0.495 0.658
C 1.597 -1.565 -1.003
C 0.746 -0.342 -1.252
C -3.890 0.090 0.890
C -0.852 1.358 2.364
O -2.247 1.193 2.116
N -8.384 -0.911 -0.003
H 4.409 0.683 0.652
H -0.385 0.375 2.473
H 1.757 -2.075 -1.955
C -5.060 -0.178 0.783
H 4.852 -0.095 -2.811
H 3.437 -1.130 -2.967
N -8.439 -1.034 1.238
C -2.472 0.409 0.979
H 5.491 -0.592 0.054
H -0.612 3.138 1.189

Vibrational wavenumbers, cm⁻¹: 6, 10, 17, 31, 42, 44, 63, 98, 119, 140, 176, 182, 204, 247, 254, 265, 277, 306, 340, 362, 393, 399, 407, 430, 434, 455, 482, 492, 521, 562, 606, 662, 683, 698, 720, 749, 756, 772, 860, 881, 916, 931, 947, 971, 978, 1017, 1025, 1051, 1056, 1068, 1079, 1100, 1106, 1115, 1123, 1131, 1137, 1154, 1187, 1214, 1234, 1252, 1266, 1283, 1301, 1312, 1314, 1330, 1344, 1348, 1382, 1389, 1390, 1416, 1418, 1422, 1440, 1442, 1466, 1469, 1480, 1494, 1499, 1507, 1508, 1511, 1517, 1518, 1568, 2330, 2924, 2935, 2941, 3012, 3019, 3027, 3029, 3048, 3053, 3069, 3075, 3080, 3084, 3098, 3114, 3123, 3129, 3130
Zero-point energy: 804.5 kJ/mol
Entropy at 298.15 K (vibrations below 60 cm^-1 counted as 60): 621.0 J/(mol K)
Rotational constants (GHz): 0.787, 0.097, 0.092

**COc1ccc(C[C@@H](Br)OC(C)=O)cc1, C11H13BrO3**

28
C11H13BrO3
H -0.148 -1.236 -2.363
H 3.291 -1.461 0.090
H 3.493 -3.131 -0.509
C 2.029 -1.996 -1.536
O -1.421 0.969 3.291
C -0.367 0.973 -0.733
O 1.750 -0.689 -1.814
O 1.316 -2.904 -1.859
C 0.060 0.932 -2.176
H -3.041 0.230 1.226
C 3.322 -2.099 -0.791
H 0.848 1.658 -2.374
C 0.142 1.358 1.603
H -2.902 -0.481 3.402
C -1.643 0.569 -0.360
C -2.042 0.550 0.976
H -2.746 0.651 4.762
C 0.520 1.366 0.272
C 0.574 -0.445 -2.538
H -2.351 0.265 -1.121
H -0.777 1.160 -2.834
Br 0.966 -0.540 -4.456
H 1.520 1.682 0.004
C -2.716 0.557 3.682
H -3.484 1.195 3.240
H 4.130 -1.746 -1.430
C -1.143 0.946 1.962
H 0.822 1.668 2.383

Vibrational wavenumbers, cm⁻¹: 22, 33, 42, 57, 68, 96, 101, 150, 174, 188, 243, 263, 302, 340, 355, 423, 439, 444, 462, 531, 544, 597, 645, 652, 698, 732, 787, 825, 840, 850, 862, 946, 960, 977, 1006, 1032, 1053, 1072, 1082, 1120, 1132, 1183, 1196, 1198, 1214, 1234, 1250, 1266, 1291, 1336, 1347, 1353, 1384, 1413, 1455, 1480, 1480, 1481, 1486, 1507, 1518, 1556, 1630, 1665, 1824, 3023, 3065, 3067, 3092, 3119, 3141, 3146, 3160, 3169, 3181, 3184, 3206, 3221
Zero-point energy: 584.2 kJ/mol
Entropy at 298.15 K (vibrations below 60 cm^-1 counted as 60): 536.7 J/(mol K)
Rotational constants (GHz): 0.863, 0.204, 0.182

**C[S@@](=O)C=C=CCc1ccc([N+](=O)[O-])cc1, C11H11NO3S**

27
C11H11NO3S
C 1.673 -1.016 0.882
H 0.349 2.617 0.776
S -2.130 -1.416 -1.822
H 2.149 1.469 -2.240
O -3.496 -1.725 -2.294
C 1.309 1.804 -1.631
C 0.720 1.602 0.807
H 2.169 -0.725 -1.178
C 0.636 0.880 1.990
O 0.534 -0.648 4.222
H -2.884 0.789 -1.020
O 1.456 -2.340 3.232
C -2.093 -1.845 -0.075
C 1.274 1.036 -0.341
C -2.044 0.349 -1.546
C 1.744 -0.277 -0.291
H 0.212 1.302 2.887
H -1.146 -1.519 0.354
H -2.937 -1.366 0.418
H 0.026 2.068 -3.435
H -2.188 -2.926 -0.015
H 2.037 -2.030 0.940
C 1.116 -0.421 2.003
N 1.030 -1.195 3.248
C 0.041 1.642 -2.439
H 1.469 2.866 -1.433
C -1.025 1.026 -1.999

Vibrational wavenumbers, cm⁻¹: 18, 26, 41, 50, 66, 72, 116, 185, 208, 227, 230, 288, 325, 346, 354, 370, 387, 417, 446, 501, 528, 595, 640, 676, 679, 709, 720, 771, 771, 810, 853, 861, 869, 884, 938, 952, 956, 970, 986, 996, 1036, 1099, 1119, 1125, 1134, 1196, 1198, 1216, 1238, 1327, 1330, 1334, 1348, 1386, 1411, 1447, 1452, 1469, 1490, 1536, 1586, 1651, 1656, 2015, 3039, 3040, 3082, 3148, 3154, 3155, 3158, 3187, 3188, 3233, 3234
Zero-point energy: 527.9 kJ/mol
Entropy at 298.15 K (vibrations below 60 cm^-1 counted as 60): 534.8 J/(mol K)
Rotational constants (GHz): 0.647, 0.318, 0.243